Relaxed molecules: calculated positions (Å); atoms in no particular order

atom x y z
C1 1.938 0.603 -0.780
H2 -2.795 -0.591 3.626
H3 0.855 1.999 0.436
H4 -1.159 -0.342 4.308
C5 -1.730 -0.540 3.407
C6 -0.471 0.706 -0.644
O7 -3.114 -0.387 0.947
C8 0.594 -0.947 -2.048
H9 2.909 0.978 -0.491
H10 -1.454 -1.505 2.982
F11 3.454 -2.143 -1.383
C12 -2.214 0.412 1.059
C13 0.784 1.181 -0.267
H14 0.524 -1.771 -2.744
H15 -1.533 2.297 0.322
C16 1.840 -0.460 -1.670
H17 -1.527 -0.742 -1.823
H18 -2.521 1.339 -0.814
C19 -1.733 1.300 -0.065
C20 -0.555 -0.365 -1.534
F21 2.917 -1.635 -3.401
C22 3.084 -1.127 -2.176
F23 4.119 -0.282 -2.232
O24 -0.739 1.483 2.584
C25 -1.470 0.537 2.401

Bonds of each atom but hydrogen, with their lengths:
C1: H9 1.080, C13 1.389, C16 1.390
C5: H2 1.088, H4 1.085, H10 1.090, C25 1.497
C6: C13 1.394, C19 1.510, C20 1.395
O7: C12 1.209
C8: H14 1.081, C16 1.390, C20 1.387
F11: C22 1.341
C12: O7 1.209, C19 1.511, C25 1.540
C13: C1 1.389, H3 1.081, C6 1.394
C16: C1 1.390, C8 1.390, C22 1.499
C19: C6 1.510, C12 1.511, H15 1.088, H18 1.088
C20: C6 1.395, C8 1.387, H17 1.082
F21: C22 1.337
C22: F11 1.341, C16 1.499, F21 1.337, F23 1.337
F23: C22 1.337
O24: C25 1.209
C25: C5 1.497, C12 1.540, O24 1.209

Double bonds: O7=C12, O24=C25
Aromatic bonds: C1:C13, C1:C16, C6:C13, C6:C20, C8:C16, C8:C20

SMILES: CC(=O)C(=O)Cc1ccc(C(F)(F)F)cc1

Atoms in the order of the SMILES: C5, C25, O24, C12, O7, C19, C6, C20, C8, C16, C22, F21, F11, F23, C1, C13

atom x y z
O1 -3.646 -0.085 0.342
O2 -0.963 -1.676 -0.057
C3 1.272 0.035 0.435
C4 2.406 0.972 0.617
H5 -5.392 -1.545 0.019
O6 2.559 2.004 0.014
H7 4.957 0.870 2.562
H8 1.243 -0.866 1.030
H9 0.337 1.212 -1.042
C10 -3.771 -0.837 -0.580
C11 -2.820 -0.971 -1.748
O12 -1.676 -0.161 -1.562
H13 -2.551 -2.019 -1.869
H14 4.058 2.345 2.103
O15 3.253 0.514 1.550
H16 4.973 1.457 0.874
C17 4.385 1.360 1.783
O18 -4.810 -1.677 -0.739
C19 0.313 0.309 -0.449
C20 -0.816 -0.629 -0.632
H21 -3.309 -0.612 -2.648

Bonds of each atom but hydrogen, with their lengths:
O1: C10 1.196
O2: C20 1.204
C3: C4 1.482, H8 1.080, C19 1.333
C4: C3 1.482, O6 1.205, O15 1.341
O6: C4 1.205
C10: O1 1.196, C11 1.512, O18 1.346
C11: C10 1.512, O12 1.414, H13 1.089, H21 1.085
O12: C11 1.414, C20 1.350
O15: C4 1.341, C17 1.432
C17: H7 1.084, H14 1.086, O15 1.432, H16 1.087
O18: H5 0.965, C10 1.346
C19: C3 1.333, H9 1.081, C20 1.479
C20: O2 1.204, O12 1.350, C19 1.479

Double bonds: O1=C10, O2=C20, C3=C19, C4=O6

SMILES: COC(=O)/C=C/C(=O)OCC(=O)O

Atoms in the order of the SMILES: C17, O15, C4, O6, C3, C19, C20, O2, O12, C11, C10, O1, O18